Calculated isomers of C18H26ClN3O (isolated molecules, 298.15 K, machine-learned potential, ±0.3 kcal/mol)

isomer	ΔH relative to the lowest isomer listed (kcal/mol)
CC(=O)[C@@H]1CCCC[C@H](/N=N/CC(C)(C)c2ccc(Cl)nc2)C1	1.2
CC(=O)[C@@H]1CCCC[C@@H](/N=N/CC(C)(C)c2ccc(Cl)nc2)C1	0.0